# Enthalpies of homolysis, computed (gas phase, 298.15 K, machine-learned potential, ±1.9 kJ/mol)

## C1CNC2CC2SC1

bond: radicals formed, enthalpy of homolysis (kJ/mol)
C-H: [CH]1C2NCCCSC12 + [H], 451
C-H: C1CNC2C[C]2SC1 + [H], 414
C-H: C1CN[C]2CC2SC1 + [H], 406
C-H: [CH]1CNC2CC2SC1 + [H], 405
C-H: [CH]1CCSC2CC2N1 + [H], 397
N-H: C1C[N]C2CC2SC1 + [H], 396
C-H: [CH]1CCNC2CC2S1 + [H], 391

## O=COCCO

O-H: [O]CCOC=O + [H], 447
C-O: [CH]=O + [O]CCO, 417
C-H: O=CO[CH]CO + [H], 416
C-H: O=[C]OCCO + [H], 414
C-O: [CH2]COC=O + [OH], 399
C-O: [O]C=O + [CH2]CO, 387
C-H: O=COC[CH]O + [H], 382
C-C: [CH2]OC=O + [CH2]O, 365

## C#CCn1cncn1

C-H: [C]#CCn1cncn1 + [H], 562
C-H: C#CCn1[c]ncn1 + [H], 498
C-H: C#CCn1cn[c]n1 + [H], 496
C-C: [C]#C + [CH2]n1cncn1, 487
C-H: C#C[CH]n1cncn1 + [H], 350
C-N: C#C[CH2] + C1=NC=N[N]1, 342

## CCNC(=O)NCC

C-H: [CH2]CNC(=O)NCC + [H], 425
N-H: CC[N]C(=O)NCC + [H], 423
C-N: CC[NH] + CCN[C]=O, 390
C-H: C[CH]NC(=O)NCC + [H], 386
C-N: [CH2]C + CCNC([NH])=O, 374
C-C: [CH3] + [CH2]NC(=O)NCC, 348